# Reaction thermochemistry (calculated, isolated molecules, 298.15 K, from a machine-learned potential, ±3 kJ/mol)

{"reaction": "O=C(O)COC(=O)C(O)F + methane (C) → acetic acid (CC(=O)O) + COC(=O)C(O)F", "heat_of_reaction_kj_per_mol": 1.9, "delta_g_kj_per_mol": -10.3, "log10_k": 1.8}
{"reaction": "O=C(O)COC(=O)C(O)F + methane (C) → CCOC(=O)C(O)F + formic acid (O=CO)", "heat_of_reaction_kj_per_mol": 19.7, "delta_g_kj_per_mol": 10.5, "log10_k": -1.8}
{"reaction": "O=C(O)COC(=O)C(O)F + methanol (CO) → COC(=O)COC(=O)C(O)F + water (O)", "heat_of_reaction_kj_per_mol": -22.7, "delta_g_kj_per_mol": -17.2, "log10_k": 3.0}
{"reaction": "O=C(O)COC(=O)C(O)F → O=C(O)COC(=O)C(=O)F + hydrogen ([H][H])", "heat_of_reaction_kj_per_mol": 70.4, "delta_g_kj_per_mol": 33.5, "log10_k": -5.9}
{"reaction": "O=CN1C(=O)CC(=O)NC1=O + hydrogen peroxide (OO) → O=C1CC(=O)N(C(=O)O)C(=O)N1 + water (O)", "heat_of_reaction_kj_per_mol": -343.6, "delta_g_kj_per_mol": -335.0, "log10_k": 58.7}
{"reaction": "O=CN1C(=O)CC(=O)NC1=O + chlorine (ClCl) → O=CN1C(=O)NC(=O)C(Cl)C1=O + hydrogen chloride (Cl)", "heat_of_reaction_kj_per_mol": -88.3, "delta_g_kj_per_mol": -85.3, "log10_k": 14.9}
{"reaction": "OCc1nc(-c2ccccc2)co1 + nitric acid (O[N+](=O)[O-]) → O=[N+]([O-])c1cccc(-c2coc(CO)n2)c1 + water (O)", "heat_of_reaction_kj_per_mol": -127.1, "delta_g_kj_per_mol": -120.8, "log10_k": 21.2}
{"reaction": "OCc1nc(-c2ccccc2)co1 + nitric acid (O[N+](=O)[O-]) → O=[N+]([O-])c1ccccc1-c1coc(CO)n1 + water (O)", "heat_of_reaction_kj_per_mol": -106.5, "delta_g_kj_per_mol": -99.2, "log10_k": 17.4}
{"reaction": "OCc1nc(-c2ccccc2)co1 + chlorine (ClCl) → OCc1nc(-c2ccccc2)c(Cl)o1 + hydrogen chloride (Cl)", "heat_of_reaction_kj_per_mol": -105.5, "delta_g_kj_per_mol": -102.8, "log10_k": 18.0}
{"reaction": "OCc1nc(-c2ccccc2)co1 → O=Cc1nc(-c2ccccc2)co1 + hydrogen ([H][H])", "heat_of_reaction_kj_per_mol": 82.4, "delta_g_kj_per_mol": 48.0, "log10_k": -8.4}